Bonds broken and formed (computed, gas phase, 298.15 K, bond dissociation enthalpies in kJ/mol, from a machine-learned potential, ±3 kJ/mol):

CC(C)CNC(=O)C(N)C#N + OO -> N#CO + CC(C)CNC(=O)C(N)O; broken C-C in CC(C)CNC(=O)C(N)C#N 434.2, O-O in OO 209.5; formed C-O in N#CO 491.9, C-O in CC(C)CNC(=O)C(N)O 380.2; ΔH 643.7 - 872.1 = -228.4 kJ/mol

C=CC(OC(=O)CC=O)c1ccc(N)cc1 + F -> O=CCC(=O)F + C=CC(O)c1ccc(N)cc1; broken C-O in C=CC(OC(=O)CC=O)c1ccc(N)cc1 421.8, F-H in F 570.3; formed C-F in O=CCC(=O)F 504.6, O-H in C=CC(O)c1ccc(N)cc1 442.3; ΔH 992.1 - 946.9 = 45.2 kJ/mol